## Bond lengths and angles, computed (isolated molecules, atoms numbered as in the SMILES, hydrogens last)

### O/N=C(\C[C@@H]1CO1)[C@@H]1CO1

bond,length (Å)
O1-N2,1.404
N2=C3,1.280
C3-C4,1.500
C4-C5,1.506
C5-C6,1.459
C6-O7,1.433
C3-C8,1.480
C8-C9,1.464
C9-O10,1.431
O7-C5,1.433
O10-C8,1.430

angle,value (degrees)
O1-N2-C3,111.2
N2-C3-C4,124.6
N2-C3-C8,114.5
C4-C3-C8,120.8
C3-C4-C5,112.2
C4-C5-C6,120.7
C4-C5-O7,115.9
C6-C5-O7,59.4
C5-C6-O7,59.4
C6-O7-C5,61.2
C3-C8-C9,121.1
C3-C8-O10,115.8
C9-C8-O10,59.2
C8-C9-O10,59.2

### O/N=C(\C[C@@H]1CO1)[C@H]1CO1

bond,length (Å)
O1-N2,1.400
N2=C3,1.280
C3-C4,1.499
C4-C5,1.508
C5-C6,1.459
C6-O7,1.434
C3-C8,1.482
C8-C9,1.464
C9-O10,1.427
O7-C5,1.426
O10-C8,1.432

angle,value (degrees)
O1-N2-C3,112.0
N2-C3-C4,125.6
N2-C3-C8,114.1
C4-C3-C8,120.3
C3-C4-C5,111.0
C4-C5-C6,121.1
C4-C5-O7,115.3
C6-C5-O7,59.6
C5-C6-O7,59.0
C6-O7-C5,61.3
C3-C8-C9,121.8
C3-C8-O10,115.6
C9-C8-O10,59.0
C8-C9-O10,59.4

### O/N=C(/C[C@@H]1CO1)c1ccncc1

bond,length (Å)
O1-N2,1.398
N2=C3,1.282
C3-C4,1.512
C4-C5,1.505
C5-C6,1.460
C6-O7,1.432
C3-C8,1.481
C8:C9,1.395
C9:C10,1.388
C10:N11,1.336
N11:C12,1.335
C12:C13,1.390
O7-C5,1.431
C13:C8,1.395

angle,value (degrees)
O1-N2-C3,113.6
N2-C3-C4,113.6
N2-C3-C8,126.7
C4-C3-C8,119.7
C3-C4-C5,113.0
C4-C5-C6,121.1
C4-C5-O7,117.1
C6-C5-O7,59.4
C5-C6-O7,59.3
C6-O7-C5,61.3
C3-C8-C9,122.4
C3-C8-C13,120.0
C9-C8-C13,117.6
C8-C9-C10,118.8

### O/N=C(\C[C@@H]1CO1)c1ccncc1

bond,length (Å)
O1-N2,1.401
N2=C3,1.283
C3-C4,1.505
C4-C5,1.506
C5-C6,1.460
C6-O7,1.432
C3-C8,1.478
C8:C9,1.395
C9:C10,1.386
C10:N11,1.338
N11:C12,1.333
C12:C13,1.391
O7-C5,1.432
C13:C8,1.393

angle,value (degrees)
O1-N2-C3,111.4
N2-C3-C4,123.1
N2-C3-C8,115.8
C4-C3-C8,121.0
C3-C4-C5,112.4
C4-C5-C6,120.8
C4-C5-O7,115.9
C6-C5-O7,59.4
C5-C6-O7,59.3
C6-O7-C5,61.3
C3-C8-C9,121.3
C3-C8-C13,121.0
C9-C8-C13,117.7
C8-C9-C10,118.9

### O/N=C(/CCCl)C(F)F

bond,length (Å)
O1-N2,1.398
N2=C3,1.276
C3-C4,1.499
C4-C5,1.513
C5-Cl6,1.785
C3-C7,1.506
C7-F8,1.359
C7-F9,1.358

angle,value (degrees)
O1-N2-C3,112.7
N2-C3-C4,118.9
N2-C3-C7,123.6
C4-C3-C7,117.4
C3-C4-C5,112.8
C4-C5-Cl6,109.6
C3-C7-F8,108.7
C3-C7-F9,109.0
F8-C7-F9,107.1

### O/N=C(/CCCl)C1CCC1

bond,length (Å)
O1-N2,1.408
N2=C3,1.279
C3-C4,1.501
C4-C5,1.513
C5-Cl6,1.790
C3-C7,1.495
C7-C8,1.545
C8-C9,1.544
C9-C10,1.543
C10-C7,1.551

angle,value (degrees)
O1-N2-C3,111.0
N2-C3-C4,116.6
N2-C3-C7,123.4
C4-C3-C7,120.1
C3-C4-C5,113.4
C4-C5-Cl6,109.7
C3-C7-C8,120.8
C3-C7-C10,118.9
C8-C7-C10,88.0
C7-C8-C9,88.0
C8-C9-C10,88.3
C9-C10-C7,87.8